## Conformers of C#Cc1ccc(O)c2c(/C(=C/[C@@H]3CC[C@@H](Cl)S3)CCN)cncc12, computed (gas phase, atoms numbered as in the SMILES, hydrogens last, from a machine-learned potential, ±0.1 kcal/mol)

conformer,shape,ΔE (kcal/mol)
1,C5-C6-O7-H28 -148°; C8-C9-C10-C11 52°; C10-C11-C12-C13 -137°; C9-C10-C18-C19 105°; C10-C18-C19-N20 -51°; hydrogen bond O7-H···N20 1.81 Å,0.00
2,C5-C6-O7-H28 167°; C8-C9-C10-C11 103°; C10-C11-C12-C13 -163°; C9-C10-C18-C19 -65°; C10-C18-C19-N20 -63°,2.00
3,C5-C6-O7-H28 166°; C8-C9-C10-C11 78°; C10-C11-C12-C13 -148°; C9-C10-C18-C19 71°; C10-C18-C19-N20 72°,2.16
4,C5-C6-O7-H28 164°; C8-C9-C10-C11 63°; C10-C11-C12-C13 -159°; C9-C10-C18-C19 85°; C10-C18-C19-N20 -62°,3.16
5,C5-C6-O7-H28 165°; C8-C9-C10-C11 73°; C10-C11-C12-C13 61°; C9-C10-C18-C19 63°; C10-C18-C19-N20 72°,5.47